**Computed conformers (gas phase, atoms numbered as in the SMILES, hydrogens last, ±0.4 kJ/mol)**

N[C@H]1C[C@H]2CCC[C@@H]2CN1C=O:

conformer: shape | ΔE (kJ/mol)
1: H13-N1-C2-C3 -177°; C9-N10-C11-O12 -156°; hydrogen bond N1-H···O12 2.07 Å | 0.0
2: H13-N1-C2-C3 180°; C9-N10-C11-O12 -5° | 0.4
3: H13-N1-C2-C3 76°; C9-N10-C11-O12 7° | 5.2
4: H13-N1-C2-C3 59°; C9-N10-C11-O12 154°; hydrogen bond N1-H···O12 2.11 Å | 11.0

N[C@H]1C[C@@H]2CCC[C@H]2CN1C=O:

1: H13-N1-C2-C3 55°; C9-N10-C11-O12 168° | 0.0
2: H13-N1-C2-C3 -56°; C9-N10-C11-O12 -6° | 10.4
3: H13-N1-C2-C3 -69°; C9-N10-C11-O12 158°; hydrogen bond N1-H···O12 2.18 Å | 24.8
4: H13-N1-C2-C3 42°; C9-N10-C11-O12 -11° | 30.7

N#Cn1cc(C[N+](=O)[O-])c(Cl)n1:

1: C4-C5-C6-N7 66°; C5-C6-N7-O8 -53° | 0.0
2: C4-C5-C6-N7 0°; C5-C6-N7-O8 -90° | 5.7

CCc1cc(C(C)=O)c[nH]1:

1: C1-C2-C3-C4 -3°; C4-C5-C6-C7 0° | 0.0
2: C1-C2-C3-C4 111°; C4-C5-C6-C7 179° | 0.6
3: C1-C2-C3-C4 -113°; C4-C5-C6-C7 1° | 0.6

O=C(NCCc1ccccc1)c1cccc(S)c1:

1: O1-C2-N3-C4 -8°; C2-N3-C4-C5 -75°; N3-C4-C5-C6 -58°; C4-C5-C6-C7 -83°; O1-C2-C12-C13 -161° | 0.0
2: O1-C2-N3-C4 -9°; C2-N3-C4-C5 -74°; N3-C4-C5-C6 -57°; C4-C5-C6-C7 -83°; O1-C2-C12-C13 -158° | 0.0
3: O1-C2-N3-C4 -9°; C2-N3-C4-C5 -73°; N3-C4-C5-C6 -56°; C4-C5-C6-C7 -84°; O1-C2-C12-C13 -161° | 0.1
4: O1-C2-N3-C4 -9°; C2-N3-C4-C5 -75°; N3-C4-C5-C6 -57°; C4-C5-C6-C7 -84°; O1-C2-C12-C13 22° | 1.9

Nc1ccc(C(=O)Cc2ccc(F)cc2)cc1:

1: H18-N1-C2-C3 -158°; C4-C5-C6-O7 175°; C5-C6-C8-C9 78°; C6-C8-C9-C10 50° | 0.0
2: H18-N1-C2-C3 158°; C4-C5-C6-O7 4°; C5-C6-C8-C9 -78°; C6-C8-C9-C10 -50° | 0.2
3: H18-N1-C2-C3 -159°; C4-C5-C6-O7 -1°; C5-C6-C8-C9 75°; C6-C8-C9-C10 47° | 0.3